## Computed enthalpies of isomers (gas phase, 298.15 K)

### C7H14N2S (±0.009 eV)

| isomer | relative enthalpy (eV) |
| --- | --- |
| CS[C@H]1CC[C@H]2NCN[C@@H]21 | 0.599 |
| CS[C@H]1CC[C@@H]2NCN[C@H]21 | 0.582 |
| CS[C@H]1CC[C@@H]2NCN[C@@H]21 | 0.027 |
| CS[C@H]1CC[C@H]2NCN[C@H]21 | 0.000 |

### C9H15NO3 (±0.01 eV)

| isomer | relative enthalpy (eV) |
| --- | --- |
| CC(C)(C)[C@H]1C(=O)NC(=O)[C@H]1CO | 0.241 |
| CC(C)(C)[C@H]1C(=O)NC(=O)[C@@H]1CO | 0.000 |

### C5H7N3O (±0.018 eV)

| isomer | relative enthalpy (eV) |
| --- | --- |
| NCc1cc(C=O)n[nH]1 | 1.701 |
| CC(=O)c1cc(N)n[nH]1 | 1.233 |
| NCc1c[nH]c(C=O)n1 | 1.175 |
| NCc1nc(C=O)c[nH]1 | 1.105 |
| CC(=O)c1nc(N)c[nH]1 | 0.674 |
| Cc1nc(C(N)=O)c[nH]1 | 0.000 |